Computed geometry of Br[C@@H]1CO[C@H](Br)C1, C4H6Br2O (gas phase, Å, at the energy minimum)

13
Br[C@@H]1CO[C@H](Br)C1
H 0.882 -1.651 0.406
H -1.911 -0.546 0.239
C 0.074 -1.310 -0.241
Br 2.471 0.841 0.305
H -1.176 1.525 -0.460
O 0.606 -0.501 -1.290
C -0.877 -0.380 0.517
H -0.172 1.653 0.990
H -0.423 -2.159 -0.699
C 0.794 0.759 -0.762
Br -0.825 -0.724 2.427
H 0.963 1.463 -1.566
C -0.407 1.032 0.134

Rotational constants (GHz): 2.078, 0.618, 0.533